## Calculated reaction thermochemistry (gas phase, 298.15 K, ±0.8 kcal/mol)

reaction: type, ΔH (kcal/mol), ΔG (kcal/mol)
CC(=O)NC1CCC=C1S(C)(=O)=O + C (methane) → CC (ethane) + CS(=O)(=O)C1=CCCC1NC=O: exchange of groups with methane, 9.6, 9.5
CC(=O)NC1CCC=C1S(C)(=O)=O + BrBr (bromine) → CC(=O)NC1CCC(Br)C1(Br)S(C)(=O)=O: addition of bromine to the C=C bond, -22.3, -10.1
CC(=O)NC1CCC=C1S(C)(=O)=O + O (water) → CC(=O)NC1CCC(O)C1S(C)(=O)=O: addition of water to the C=C bond, -12.4, -0.5
CC(=O)NC1CCC=C1S(C)(=O)=O + Cl (hydrogen chloride) → CC(=O)NC1CCC(Cl)C1S(C)(=O)=O: addition of hydrogen chloride to the C=C bond, -15.6, -4.1
CC(=O)NC1CCC=C1S(C)(=O)=O + Cl (hydrogen chloride) → CC(=O)NC1CCCC1(Cl)S(C)(=O)=O: addition of hydrogen chloride to the C=C bond, -11.0, 0.1
CC(=O)NC1CCC=C1S(C)(=O)=O + ClCl (chlorine) → CS(=O)(=O)C1=CCCC1NC(=O)CCl + Cl (hydrogen chloride): chlorination of a saturated carbon, -26.4, -24.7
CC(=O)NC1CCC=C1S(C)(=O)=O + [H][H] (hydrogen) → CC(=O)NC1CCCC1S(C)(=O)=O: hydrogenation of the C=C bond, -29.4, -20.4
CC(=O)NC1CCC=C1S(C)(=O)=O + O (water) → CC(=O)O (acetic acid) + CS(=O)(=O)C1=CCCC1N: hydrolysis of the C(=O)-N bond, 6.0, 4.8
COc1c[nH]c(C(N)=O)n1 + C (methane) → COc1c[nH]c(C)n1 + NC=O (formamide): exchange of groups with methane, 13.0, 9.8
COc1c[nH]c(C(N)=O)n1 + O (water) → COc1c[nH]c(C(=O)O)n1 + N (ammonia): hydrolysis of the C(=O)-N bond, 4.7, 5.2
COc1c[nH]c(C(N)=O)n1 + O[N+](=O)[O-] (nitric acid) → COc1nc(C(N)=O)[nH]c1[N+](=O)[O-] + O (water): nitration of the aromatic ring with nitric acid, -26.5, -24.9
COc1c[nH]c(C(N)=O)n1 + ClCl (chlorine) → COc1nc(C(N)=O)[nH]c1Cl + Cl (hydrogen chloride): chlorination of the aromatic ring, -24.8, -24.5
COc1c[nH]c(C(N)=O)n1 + ClCl (chlorine) → NC(=O)c1nc(OCCl)c[nH]1 + Cl (hydrogen chloride): chlorination of a saturated carbon, -30.2, -29.3
CS(=O)(=O)C=CCc1ccccc1 + ClCl (chlorine) → CS(=O)(=O)C=CC(Cl)c1ccccc1 + Cl (hydrogen chloride): chlorination of a saturated carbon, -27.3, -26.5
CS(=O)(=O)C=CCc1ccccc1 + O[N+](=O)[O-] (nitric acid) → CS(=O)(=O)C=CCc1ccccc1[N+](=O)[O-] + O (water): nitration of the aromatic ring with nitric acid, -28.6, -26.5
CS(=O)(=O)C=CCc1ccccc1 + Cl (hydrogen chloride) → CS(=O)(=O)CC(Cl)Cc1ccccc1: addition of hydrogen chloride to the C=C bond, -15.7, -4.2
CS(=O)(=O)C=CCc1ccccc1 + O[N+](=O)[O-] (nitric acid) → CS(=O)(=O)C=CCc1ccc([N+](=O)[O-])cc1 + O (water): nitration of the aromatic ring with nitric acid, -29.9, -28.2
CS(=O)(=O)C=CCc1ccccc1 + O (water) → CS(=O)(=O)C(O)CCc1ccccc1: addition of water to the C=C bond, -12.7, -1.1
CS(=O)(=O)C=CCc1ccccc1 + ClCl (chlorine) → CS(=O)(=O)C=CCc1cccc(Cl)c1 + Cl (hydrogen chloride): chlorination of the aromatic ring, -29.0, -28.2
CS(=O)(=O)C=CCc1ccccc1 + ClCl (chlorine) → O=S(=O)(C=CCc1ccccc1)CCl + Cl (hydrogen chloride): chlorination of a saturated carbon, -22.6, -21.8
CS(=O)(=O)C=CCc1ccccc1 + O (water) → CS(=O)(=O)CC(O)Cc1ccccc1: addition of water to the C=C bond, -14.6, -2.6
OC1CCC(S)C1 + ClCl (chlorine) → OC1CC(S)CC1Cl + Cl (hydrogen chloride): chlorination of a saturated carbon, -30.6, -30.3
OC1CCC(S)C1 + ClCl (chlorine) → OC1CC(S)C(Cl)C1 + Cl (hydrogen chloride): chlorination of a saturated carbon, -30.8, -30.4
OC1CCC(S)C1 → SC1C=CCC1 + O (water): loss of water, 8.8, -3.0
OC1CCC(S)C1 → O=C1CCC(S)C1 + [H][H] (hydrogen): loss of hydrogen from the alcohol, 13.0, 3.6
OC1CCC(S)C1 → SC1CC=CC1 + O (water): loss of water, 9.4, -2.2